Interaction energies, computed (gas phase, molecules kept rigid in the shapes that they have in contact, zero with the same shapes far apart, from a machine-learned potential, ±0.4 kJ/mol):

C#C[C@@H]1C=CC1 and ethylene oxide (C1CO1), C···O:

distance (Å)  energy (kJ/mol)
2.74          -5
2.94          -14
3.14          -16
3.34          -15
3.54          -13
3.84          -10
4.14          -7
4.64          -4
5.14          -2
6.14          -1
7.14          0
9.14          0

formate (O=C[O-]) and aniline (Nc1ccccc1), O···H:

distance (Å)  energy (kJ/mol)
1.40          -56
1.60          -84
1.80          -90
2.00          -87
2.20          -80
2.50          -67
2.80          -56
3.30          -42
3.80          -32
4.80          -19
5.80          -12
7.80          -7

O/C=N/O and methanethiol (CS), H···S:

distance (Å)  energy (kJ/mol)
1.90          -10
2.10          -24
2.30          -27
2.50          -26
2.70          -22
3.00          -17
3.30          -12
3.80          -7
4.30          -4
5.30          -1
6.30          -1
8.30          0

CSCCC#N and dimethyl ether (COC), C···O:

distance (Å)  energy (kJ/mol)
2.68          -10
2.88          -21
3.08          -24
3.28          -22
3.48          -19
3.78          -15
4.08          -11
4.58          -7
5.08          -4
6.08          -2
7.08          -1
9.08          0

C[C@@H](S)Cl and trimethylamine (CN(C)C), S···N:

distance (Å)  energy (kJ/mol)
2.94          -14
3.14          -27
3.34          -30
3.54          -29
3.74          -25
4.04          -19
4.34          -14
4.84          -8
5.34          -5
6.34          -2
7.34          -1
9.34          0

NC1CCC1 and tetrahydrofuran (C1CCOC1), H···O:

distance (Å)  energy (kJ/mol)
1.70          -7
1.90          -19
2.10          -22
2.30          -21
2.50          -18
2.80          -13
3.10          -10
3.60          -6
4.10          -3
5.10          -1
6.10          -1
8.10          0